**Conformers, computed (isolated molecules, atoms numbered as in the SMILES, hydrogens last, machine-learned potential, ±0.004 eV)**

C=C(C)CC#CCl:

{"conformer": "1", "shape": "C1-C2-C4-C5 0°", "delta_e_ev": 0.000}
{"conformer": "2", "shape": "C1-C2-C4-C5 -121°", "delta_e_ev": 0.011}

CO[C@H](CCN)[C@H]1CCC[C@H]1C(=O)Oc1ccsn1:

{"conformer": "1", "shape": "C1-O2-C3-C4 -121°; O2-C3-C4-C5 61°; C3-C4-C5-N6 60°; C4-C5-N6-H28 67°; O2-C3-C7-C8 -58°", "delta_e_ev": 0.000}
{"conformer": "2", "shape": "C1-O2-C3-C4 -123°; O2-C3-C4-C5 64°; C3-C4-C5-N6 66°; C4-C5-N6-H28 57°; O2-C3-C7-C8 -58°", "delta_e_ev": 0.061}
{"conformer": "3", "shape": "C1-O2-C3-C4 -76°; O2-C3-C4-C5 180°; C3-C4-C5-N6 -169°; C4-C5-N6-H28 -61°; O2-C3-C7-C8 -57°", "delta_e_ev": 0.067}
{"conformer": "4", "shape": "C1-O2-C3-C4 -128°; O2-C3-C4-C5 85°; C3-C4-C5-N6 -53°; C4-C5-N6-H28 -171°; O2-C3-C7-C8 -57°", "delta_e_ev": 0.068}
{"conformer": "5", "shape": "C1-O2-C3-C4 -76°; O2-C3-C4-C5 -57°; C3-C4-C5-N6 -84°; C4-C5-N6-H28 -69°; O2-C3-C7-C8 -173°", "delta_e_ev": 0.075}